# Proton affinities, calculated (gas phase, 298.15 K, machine-learned potential, ±2 kJ/mol)

## CSc1cccc2cc(S(C)(=O)=O)[nH]c12

ion formed: atom | proton affinity (kJ/mol)
- CSc1cccc2cc(S(C)(=O)=[OH+])[nH]c12: O | 828.2
- C[SH+]c1cccc2cc(S(C)(=O)=O)[nH]c12: S | 823.4

## C#CCNc1cccc(C#C)c1

- C#CC[NH2+]c1cccc(C#C)c1: N | 901.8

## CC(=O)CNCS(C)(=O)=O

- CC(=O)C[NH2+]CS(C)(=O)=O: N | 895.9
- CC(=[OH+])CNCS(C)(=O)=O: O | 870.4

## CC(=O)ON1CC(C(C)C)CC1=O

- CC(=O)ON1CC(C(C)C)CC1=[OH+]: O | 901.6
- CC(=O)[OH+]N1CC(C(C)C)CC1=O: O | 775.8